Giraffe cut from potassium bromide, K31Br31, calculated

Root-mean-square spreads of the atoms along three axes (Å): as cut 9.0 × 4.9 × 2.2, relaxed 7.9 × 3.6 × 2.6

Energy released: 7.4 eV, ±2%